Reaction energies (calculated, gas phase, 298.15 K, machine-learned potential, ±0.5 kcal/mol):

reaction: ΔH (kcal/mol)
- COCCN=O + chlorine (ClCl) = O=NCCOCCl + hydrogen chloride (Cl): -31.5
- COCCN=O + chlorine (ClCl) = COCC(Cl)N=O + hydrogen chloride (Cl): -27.4
- COCCN=O + methane (C) = CCOC + CN=O: 2.7
- COCCN=O + methane (C) = CCN=O + dimethyl ether (COC): 4.1